Enthalpies of homolysis, computed (isolated molecules, 298.15 K, from a machine-learned potential, ±0.5 kcal/mol)

BrC1OC1Cc1ccccc1

| bond | radicals formed | enthalpy of homolysis (kcal/mol) |
| --- | --- | --- |
| C-Br | [Br] (bromine atom) + [CH]1OC1Cc1ccccc1 | 74.6 |
| C-C | BrC1[CH]O1 + [CH2]c1ccccc1 (benzyl radical) | 85.1 |
| C-C | [CH2]C1OC1Br + [c]1ccccc1 (phenyl radical) | 100.3 |
| C-H | Br[C]1OC1Cc1ccccc1 + [H] (hydrogen atom) | 101.0 |
| C-H | BrC1O[C]1Cc1ccccc1 + [H] (hydrogen atom) | 102.6 |
| C-H | BrC1OC1[CH]c1ccccc1 + [H] (hydrogen atom) | 87.1 |
| C-H | BrC1OC1Cc1[c]cccc1 + [H] (hydrogen atom) | 112.8 |
| C-H | BrC1OC1Cc1c[c]ccc1 + [H] (hydrogen atom) | 112.7 |
| C-H | BrC1OC1Cc1cc[c]cc1 + [H] (hydrogen atom) | 113.0 |

C#CC1OC1CC=C

| bond | radicals formed | enthalpy of homolysis (kcal/mol) |
| --- | --- | --- |
| C-C | [C]#C + C=CCC1[CH]O1 | 128.6 |
| C-C | C#CC1[CH]O1 + [CH2]C=C (allyl radical) | 82.0 |
| C-C | C#CC1OC1[CH2] + [CH]=C (vinyl radical) | 98.4 |
| C-H | [C]#CC1OC1CC=C + [H] (hydrogen atom) | 133.0 |
| C-H | C#C[C]1OC1CC=C + [H] (hydrogen atom) | 97.4 |
| C-H | C#CC1O[C]1CC=C + [H] (hydrogen atom) | 102.9 |
| C-H | C#CC1OC1[CH]C=C + [H] (hydrogen atom) | 85.3 |
| C-H | C#CC1OC1C[C]=C + [H] (hydrogen atom) | 108.6 |
| C-H | [CH]=CCC1OC1C#C + [H] (hydrogen atom) | 111.7 |

C#CC1OC1c1ccncc1

| bond | radicals formed | enthalpy of homolysis (kcal/mol) |
| --- | --- | --- |
| C-C | [C]#C + [CH]1OC1c1ccncc1 | 128.2 |
| C-C | C#CC1[CH]O1 + [c]1ccncc1 | 109.1 |
| C-H | [C]#CC1OC1c1ccncc1 + [H] (hydrogen atom) | 133.7 |
| C-H | C#C[C]1OC1c1ccncc1 + [H] (hydrogen atom) | 97.3 |
| C-H | C#CC1O[C]1c1ccncc1 + [H] (hydrogen atom) | 97.7 |
| C-H | C#CC1OC1c1[c]cncc1 + [H] (hydrogen atom) | 113.6 |
| C-H | C#CC1OC1c1c[c]ncc1 + [H] (hydrogen atom) | 107.6 |